Effects of one substituent (computed, gas phase, 298.15 K, from a machine-learned potential, ±0.5 kcal/mol)

Bond dissociation enthalpy

substituent: molecule; product; bond dissociation enthalpy (kcal/mol)
acetyl: C#CC(O)C(=O)OCC(C)=O; C#C[C](O)C(=O)OCC(C)=O + [H]; 75.6
acetoxy: C#CC(O)C(=O)OCOC(C)=O; C#C[C](O)C(=O)OCOC(C)=O + [H]; 76.3
carboxy: C#CC(O)C(=O)OCC(=O)O; C#C[C](O)C(=O)OCC(=O)O + [H]; 75.5
amino: C#CC(O)C(=O)OCN; C#C[C](O)C(=O)OCN + [H]; 75.6
hydroxy: C#CC(O)C(=O)OCO; C#C[C](O)C(=O)OCO + [H]; 77.5
vinyl: C#CC(O)C(=O)OCC=C; C#C[C](O)C(=O)OCC=C + [H]; 75.6
ethynyl: C#CCOC(=O)C(O)C#C; C#CCOC(=O)[C](O)C#C + [H]; 75.4
dimethylamino: C#CC(O)C(=O)OCN(C)C; C#C[C](O)C(=O)OCN(C)C + [H]; 75.6

formyl: C=NC(=O)CC=O; C=NC(=O)[CH]C=O + [H]; 90.8
hydroxy: C=NC(=O)CO; C=NC(=O)[CH]O + [H]; 80.8
trifluoromethyl: C=NC(=O)CC(F)(F)F; C=NC(=O)[CH]C(F)(F)F + [H]; 98.7
nitro: C=NC(=O)C[N+](=O)[O-]; C=NC(=O)[CH][N+](=O)[O-] + [H]; 98.6
difluoromethyl: C=NC(=O)CC(F)F; C=NC(=O)[CH]C(F)F + [H]; 97.0
4-(trifluoromethyl)phenyl: C=NC(=O)Cc1ccc(C(F)(F)F)cc1; C=NC(=O)[CH]c1ccc(C(F)(F)F)cc1 + [H]; 84.3
phenyl: C=NC(=O)Cc1ccccc1; C=NC(=O)[CH]c1ccccc1 + [H]; 83.8
4-fluorophenyl: C=NC(=O)Cc1ccc(F)cc1; C=NC(=O)[CH]c1ccc(F)cc1 + [H]; 83.3

Proton affinity

substituent: molecule; product; proton affinity (kcal/mol)
isopropyl: CC(=O)Nc1cccc(C(=O)CC(C)C)c1; CC(=O)Nc1cccc(C(=[OH+])CC(C)C)c1; 211.9
acetyl: CC(=O)CC(=O)c1cccc(NC(C)=O)c1; CC(=O)CC(=[OH+])c1cccc(NC(C)=O)c1; 218.9
tert-butyl: CC(=O)Nc1cccc(C(=O)CC(C)(C)C)c1; CC(=O)Nc1cccc(C(=[OH+])CC(C)(C)C)c1; 214.6
cyclopropyl: CC(=O)Nc1cccc(C(=O)CC2CC2)c1; CC(=O)Nc1cccc(C(=[OH+])CC2CC2)c1; 214.9
hydroxy: CC(=O)Nc1cccc(C(=O)CO)c1; CC(=O)Nc1cccc(C(=[OH+])CO)c1; 211.3
methylthio: CSCC(=O)c1cccc(NC(C)=O)c1; CSCC(=[OH+])c1cccc(NC(C)=O)c1; 215.4
nitro: CC(=O)Nc1cccc(C(=O)C[N+](=O)[O-])c1; CC(=O)Nc1cccc(C(=[OH+])C[N+](=O)[O-])c1; 204.7
ethyl: CCCC(=O)c1cccc(NC(C)=O)c1; CCCC(=[OH+])c1cccc(NC(C)=O)c1; 211.4